# Enthalpies of isomers of C12H14O2S (calculated, gas phase, 298.15 K, ±1 kJ/mol)

{"isomer": "C=C[C@H](O/C=C/SC)Oc1ccccc1", "relative_enthalpy_kj_per_mol": 2}
{"isomer": "C=C[C@H](O/C=C\\SC)Oc1ccccc1", "relative_enthalpy_kj_per_mol": 0}